# Proton affinities, calculated (gas phase, 298.15 K, machine-learned potential, ±0.02 eV)

## O=C(CC(=O)OCS)OO

| ion formed | atom | proton affinity (eV) |
| --- | --- | --- |
| O=C(CC(=[OH+])OCS)OO | O | 8.642 |
| O=C(CC(=O)OC[SH2+])OO | S | 8.056 |

## NCC(=C=O)Cc1ccccc1

| ion formed | atom | proton affinity (eV) |
| --- | --- | --- |
| [NH3+]CC(=C=O)Cc1ccccc1 | N | 9.748 |

## CP(C)(=O)C[N+](=O)[O-]

| ion formed | atom | proton affinity (eV) |
| --- | --- | --- |
| CP(C)(=[OH+])C[N+](=O)[O-] | O | 9.103 |

## CC(=O)CCCCCC(C)C

| ion formed | atom | proton affinity (eV) |
| --- | --- | --- |
| CC(=[OH+])CCCCCC(C)C | O | 8.706 |

## CSSCc1ccc(F)cc1

| ion formed | atom | proton affinity (eV) |
| --- | --- | --- |
| C[SH+]SCc1ccc(F)cc1 | S | 8.461 |
| CS[SH+]Cc1ccc(F)cc1 | S | 8.436 |

## CN(CCO)C(=O)Cc1ccccc1

| ion formed | atom | proton affinity (eV) |
| --- | --- | --- |
| CN(CCO)C(=[OH+])Cc1ccccc1 | O | 9.776 |

## CC(C)C1COOCC2CCCC21Cl

| ion formed | atom | proton affinity (eV) |
| --- | --- | --- |
| CC(C)C1CO[OH+]CC2CCCC21Cl | O | 8.227 |
| CC(C)C1C[OH+]OCC2CCCC21Cl | O | 8.208 |

## CP(C)CS(C)(=O)=O

| ion formed | atom | proton affinity (eV) |
| --- | --- | --- |
| C[PH+](C)CS(C)(=O)=O | P | 9.614 |
| CP(C)CS(C)(=O)=[OH+] | O | 8.663 |